Tautomeric equilibria, computed (gas phase, 298.15 K, machine-learned potential, ±0.6 kcal/mol)

tautomer A: tautomer B, ΔH (A to B) (kcal/mol), ΔG (A to B) (kcal/mol)
- CC(=O)Nc1cnc(S)nc1: CC(=O)Nc1cnc(=S)[nH]c1, 6.8, 7.0
- CC(=O)Nc1cnc(S)nc1: C=C(O)Nc1cnc(S)nc1, 24.0, 24.6
- CC(=O)Nc1cnc(S)nc1: C=C(O)Nc1cnc(=S)[nH]c1, 32.8, 33.4
- CC(=O)Nc1cnc(S)nc1: CC(O)=Nc1cnc(=S)[nH]c1, 17.2, 18.1
- CC(=O)Nc1ncc(C(C)=O)cn1: C=C(O)c1cnc(N=C(C)O)nc1, 19.6, 20.2
- CC(=O)Nc1ncc(C(C)=O)cn1: C=C(O)c1cnc(=NC(C)=O)[nH]c1, 22.2, 22.7
- CC(=O)Nc1ncc(C(C)=O)cn1: CC(=O)N=c1ncc(C(C)=O)c[nH]1, 10.7, 10.8
- CC(=O)Nc1ncc(C(C)=O)cn1: CC(=O)N=C1N=CC(=C(C)O)C=N1, 37.7, 37.2
- CC(=O)Nc1ncc(C(C)C)cn1: C=C(O)Nc1ncc(C(C)C)cn1, 17.6, 18.1
- CC(=O)Nc1ncc(C(C)C)cn1: CC(=O)N=c1ncc(C(C)C)c[nH]1, 11.2, 11.2
- CC(=O)Nc1ncc(C(C)C)cn1: C=C(O)N=c1ncc(C(C)C)c[nH]1, 36.2, 36.7
- CC(=O)Nc1ncc(C(C)C)cn1: CC(O)=Nc1ncc(C(C)C)cn1, 7.8, 8.1
- CC(=O)Nc1ncc(C(N)=O)cn1: C=C(O)N=C1N=CC(C(N)=O)C=N1, 51.6, 52.2
- CC(=O)Nc1ncc(C(N)=O)cn1: CC(=O)N=c1ncc(C(=N)O)c[nH]1, 22.1, 22.6
- CC(=O)Nc1ncc(C(N)=O)cn1: CC(O)=Nc1ncc(C(=N)O)cn1, 19.4, 20.0
- CC(=O)Nc1ncc(C(N)=O)cn1: CC(=O)Nc1ncc(C(=N)O)cn1, 11.4, 11.8